**Geometry, calculated (isolated molecules, Å, at the energy minimum)**

18
C8H4N4O2
N 2.276 -4.198 0.249
O -2.230 3.849 0.091
N -0.903 0.814 1.219
C 1.158 -1.904 -0.211
C -1.177 1.837 0.371
C 0.440 -1.289 0.808
C 0.721 -0.105 -1.789
C -0.008 0.531 -0.781
O -2.360 2.841 2.021
H 0.822 0.348 -2.763
C 1.776 -3.173 0.044
C -0.135 -0.064 0.490
H -1.225 0.758 2.170
N -0.682 1.738 -0.822
H 0.344 -1.750 1.779
H 1.871 -1.852 -2.238
N -1.987 2.940 0.854
C 1.299 -1.322 -1.492

Structure: N#Cc1ccc2nc([N+](=O)[O-])[nH]c2c1